Computed bond dissociation enthalpy by substituent (isolated molecules, 298.15 K, from a machine-learned potential, ±0.5 kcal/mol)

substituent	molecule	product	bond dissociation enthalpy (kcal/mol)
vinyl	C=Cc1ncccc1O	C=Cc1n[c]ccc1O + [H]	107.7
cyclopropyl	Oc1cccnc1C1CC1	Oc1cc[c]nc1C1CC1 + [H]	108.1
phenyl	Oc1cccnc1-c1ccccc1	Oc1cc[c]nc1-c1ccccc1 + [H]	108.1
ethynyl	C#Cc1ncccc1O	C#Cc1n[c]ccc1O + [H]	108.5
formyl	O=Cc1ncccc1O	O=Cc1n[c]ccc1O + [H]	108.8
carbamoyl	NC(=O)c1ncccc1O	NC(=O)c1n[c]ccc1O + [H]	109.0
chloro	Oc1cccnc1Cl	Oc1cc[c]nc1Cl + [H]	109.6
bromo	Oc1cccnc1Br	Oc1cc[c]nc1Br + [H]	109.6

substituent	molecule	product	bond dissociation enthalpy (kcal/mol)
H	COC[Si](C)(C)C	CO[CH][Si](C)(C)C + [H]	90.3
cyclobutyl	C[Si](C)(C)COCC1CCC1	C[Si](C)(C)[CH]OCC1CCC1 + [H]	90.3
4-aminophenyl	C[Si](C)(C)COCc1ccc(N)cc1	C[Si](C)(C)[CH]OCc1ccc(N)cc1 + [H]	90.6
4-pyridyl	C[Si](C)(C)COCc1ccncc1	C[Si](C)(C)[CH]OCc1ccncc1 + [H]	90.9
chloromethyl	C[Si](C)(C)COCCCl	C[Si](C)(C)[CH]OCCCl + [H]	91.0
acetoxy	CC(=O)OCOC[Si](C)(C)C	CC(=O)OCO[CH][Si](C)(C)C + [H]	91.8

substituent	molecule	product	bond dissociation enthalpy (kcal/mol)
isopropenyl	C=C(C)CC(N)=O	[CH2]C(=C)C + N[C]=O	74.8
4-methoxyphenyl	COc1ccc(CC(N)=O)cc1	[CH2]c1ccc(OC)cc1 + N[C]=O	75.5
4-methylphenyl	Cc1ccc(CC(N)=O)cc1	[CH2]c1ccc(C)cc1 + N[C]=O	75.6
acetyl	CC(=O)CC(N)=O	[CH2]C(C)=O + N[C]=O	82.5
methoxy	COCC(N)=O	[CH2]OC + N[C]=O	84.8
silyl	NC(=O)C[SiH3]	N[C]=O + [CH2][SiH3]	85.6
isopropyl	CC(C)CC(N)=O	[CH2]C(C)C + N[C]=O	87.7
aminomethyl	NCCC(N)=O	[CH2]CN + N[C]=O	89.9